Distorted molecules: computed positions (pm) and forces (nN, ±0.014); atoms in the order of the SMILES, hydrogens last

COC/C=C/CO

Energy above the relaxed shape: 122 zJ

atom x y z Fx Fy Fz
C1 -47.4 278.4 -98.4 3.926 1.187 5.156
O2 -11.0 155.1 -29.8 -0.152 2.496 -2.030
C3 -48.3 48.2 -110.8 -2.027 -0.119 0.619
C4 -16.6 -79.3 -44.3 2.755 -0.114 1.634
C5 59.0 -89.1 68.3 -1.959 1.232 -0.022
C6 87.2 -220.4 132.2 4.738 -1.567 -0.784
O7 42.0 -239.0 265.0 -8.253 1.986 -1.969
H8 -6.3 359.1 -29.6 -1.086 -1.403 -1.277
H9 -151.0 291.6 -105.1 -2.538 -0.160 -0.393
H10 2.6 295.3 -191.0 0.497 -0.755 -1.476
H11 -7.7 54.8 -211.2 0.715 -0.027 -0.411
H12 -157.7 52.6 -123.8 -0.025 -0.161 -0.240
H13 -42.0 -167.5 -99.5 -0.472 -0.796 -0.087
H14 88.8 2.9 123.4 -0.347 -1.265 -0.899
H15 63.6 -302.9 60.3 -0.548 0.669 1.168
H16 197.0 -231.5 151.1 -0.820 0.409 -1.089
H17 -61.7 -214.5 249.6 5.598 -1.610 2.098

O=C(/C=C\F)OCc1ccccc1

Energy above the relaxed shape: 1509 zJ

atom x y z Fx Fy Fz
O1 51.8 -249.9 97.0 -8.269 7.147 4.348
C2 -51.5 -157.1 149.2 11.089 -8.714 -23.550
C3 -60.1 -145.5 273.9 -4.057 1.781 18.160
C4 -151.9 -80.9 348.2 -5.353 7.435 0.914
F5 -253.2 12.1 277.2 4.318 -4.249 2.967
O6 -119.1 -85.7 64.2 -2.444 3.064 1.744
C7 -109.6 -82.8 -80.9 7.450 -8.574 1.626
C8 19.5 19.6 -127.3 -14.797 -4.077 3.805
C9 133.2 -37.2 -143.9 11.763 -1.800 -1.294
C10 246.6 53.4 -172.0 -27.288 12.552 5.651
C11 196.4 197.1 -156.9 2.117 1.156 -7.154
C12 54.3 247.9 -171.2 6.837 -1.832 3.729
C13 -26.3 149.2 -128.7 -8.350 2.867 -2.649
H14 -3.5 -208.1 337.4 1.597 -0.917 0.329
H15 -170.4 -48.8 465.3 1.473 -2.550 -5.346
H16 -210.0 -90.9 -117.8 -0.501 2.158 -0.477
H17 -76.8 -212.1 -83.6 -0.380 5.899 -1.782
H18 159.1 -144.8 -126.8 -1.440 1.672 -0.615
H19 326.0 18.3 -184.1 20.029 -6.980 -2.846
H20 254.8 284.4 -201.2 0.771 -2.393 1.859
H21 31.9 356.2 -176.0 0.392 -1.601 -0.268
H22 -147.1 177.0 -131.3 5.042 -2.045 0.851

C=C(C)C1=CCC[C@H]1c1ccccc1

Energy above the relaxed shape: 86 zJ

atom x y z Fx Fy Fz
C1 164.8 187.5 -88.0 -0.253 -0.206 -1.912
C2 47.6 158.2 -149.9 -0.446 -0.034 3.141
C3 22.0 190.7 -292.2 0.250 0.681 -0.878
C4 -66.2 100.1 -68.8 1.777 1.232 -4.530
C5 -183.6 64.0 -126.5 1.359 -0.707 4.598
C6 -269.9 -1.0 -22.9 0.128 -1.002 1.386
C7 -198.2 35.0 111.4 -2.460 2.074 1.054
C8 -51.9 66.4 74.8 -0.770 -0.128 1.010
C9 33.3 -54.5 101.6 1.039 -0.820 0.120
C10 42.4 -164.3 13.5 0.862 0.692 1.956
C11 123.2 -275.4 43.3 -0.957 0.662 -0.301
C12 193.7 -280.8 162.2 -0.913 3.089 0.917
C13 184.8 -169.7 250.9 -1.027 -0.967 -1.474
C14 103.2 -58.0 222.7 1.703 -5.516 -3.362
H15 245.6 229.5 -150.3 -0.562 -0.317 1.037
H16 183.6 162.6 15.9 0.022 0.200 -0.326
H17 -1.5 103.7 -351.6 -0.093 -0.759 -0.152
H18 107.8 239.0 -339.7 -0.052 -0.088 0.312
H19 -63.2 257.5 -303.8 -0.099 0.162 0.214
H20 -212.3 70.4 -226.1 -0.295 0.444 -2.540
H21 -373.6 30.6 -25.5 -0.239 0.316 0.147
H22 -273.4 -111.0 -31.4 0.189 0.405 -0.487
H23 -212.5 -40.4 192.0 0.427 0.729 -1.019
H24 -242.9 132.7 148.8 0.563 -1.866 -0.574
H25 -13.4 152.2 135.7 -0.425 -1.106 -0.865
H26 -12.6 -157.0 -76.6 -0.526 -0.295 -1.369
H27 128.6 -357.8 -26.0 -0.023 -0.070 -0.212
H28 255.5 -363.7 186.4 0.599 -0.823 0.267
H29 239.6 -177.5 342.1 0.440 0.397 0.830
H30 104.5 22.6 284.0 -0.222 3.621 3.012

COP(=O)(OC)O[C@H]1CCC[C@@H]1Br

Energy above the relaxed shape: 280 zJ

atom x y z Fx Fy Fz
C1 277.7 -139.9 175.9 2.805 -7.563 -7.533
O2 246.2 -93.6 42.9 -2.506 0.286 -1.883
P3 98.8 -114.7 -23.5 0.070 -3.012 13.050
O4 41.3 -247.4 14.0 0.764 2.793 -1.542
O5 116.7 -85.9 -166.3 -0.212 4.035 -4.406
C6 167.7 -180.6 -252.7 3.730 -2.272 -1.658
O7 21.7 11.0 47.8 0.782 -2.150 -3.013
C8 -122.2 6.8 36.5 -1.169 -0.609 3.922
C9 -173.1 93.4 154.1 5.212 4.323 -5.059
C10 -172.0 245.8 95.3 -3.252 -7.791 -3.008
C11 -138.2 229.7 -51.7 -0.241 -1.928 -1.101
C12 -167.9 77.9 -85.6 0.829 2.386 -1.034
Br13 -355.4 42.7 -121.4 -0.045 0.119 0.312
H14 384.5 -132.1 172.5 0.728 0.200 1.260
H15 230.9 -89.8 244.9 -3.754 4.905 5.988
H16 249.9 -250.3 184.5 0.501 2.268 -0.172
H17 281.4 -194.0 -236.4 -2.964 0.057 -0.021
H18 112.8 -274.4 -239.9 0.537 0.202 -0.282
H19 156.7 -139.1 -351.3 -0.292 -0.221 -0.660
H20 -159.0 -96.5 51.6 0.586 0.645 -0.860
H21 -103.3 90.4 231.7 1.243 -0.740 2.210
H22 -265.5 66.0 179.9 -5.565 -1.571 1.917
H23 -113.7 306.1 147.4 4.492 4.143 3.446
H24 -270.6 278.1 102.7 -2.767 1.317 0.347
H25 -190.3 296.6 -119.6 -0.263 0.038 0.110
H26 -32.6 241.9 -70.4 0.670 0.097 0.034
H27 -116.5 44.2 -174.4 0.084 0.040 -0.366

C=C/C=C(/O)C(=O)CC(C)=O

Energy above the relaxed shape: 701 zJ

atom x y z Fx Fy Fz
C1 -261.0 -326.5 106.6 5.586 2.684 2.660
C2 -169.9 -228.6 50.2 -4.192 -3.999 5.940
C3 -81.7 -156.5 147.9 -0.215 3.393 -14.234
C4 2.3 -55.7 91.3 -3.240 -6.064 7.294
O5 90.9 -19.0 186.5 2.073 10.527 -3.485
C6 12.3 -8.9 -43.0 9.139 1.175 6.594
O7 -61.2 -34.3 -125.7 -8.897 -1.992 -9.758
C8 143.0 61.9 -73.7 3.544 0.410 -2.042
C9 122.3 213.4 -45.5 1.405 -7.234 -22.328
C10 104.8 311.9 -162.7 0.464 -11.585 -4.253
O11 122.6 240.0 60.0 -0.810 7.597 24.006
H12 -246.2 -358.0 227.7 -1.068 1.578 -5.864
H13 -325.2 -384.8 43.3 -0.425 -0.233 0.087
H14 -178.0 -204.9 -57.3 0.625 -0.034 1.644
H15 -77.2 -160.5 247.3 -0.161 -1.567 5.859
H16 104.6 94.8 148.2 0.473 -6.419 3.819
H17 236.2 21.4 -13.1 -3.346 1.565 -1.628
H18 164.5 48.5 -181.4 -0.379 -0.318 0.859
H19 197.7 305.2 -224.2 -1.212 -0.146 0.396
H20 97.0 402.2 -128.6 -1.775 8.400 2.872
H21 17.2 265.0 -224.8 2.416 2.257 1.568

FC(F)(F)OCSSCOc1ccccc1

Energy above the relaxed shape: 61 zJ

atom x y z Fx Fy Fz
F1 -72.0 -10.4 -205.2 1.236 0.050 -1.202
C2 17.3 -47.9 -300.2 0.459 -0.610 0.536
F3 -5.7 -179.3 -320.7 -0.377 0.677 -0.421
F4 -5.0 20.3 -411.4 -0.123 -0.544 0.863
O5 147.5 -30.1 -264.9 -2.118 0.812 -0.369
C6 184.1 -103.3 -149.4 0.060 -1.107 0.563
S7 325.0 -25.2 -75.2 1.242 -0.285 -0.060
S8 248.6 139.4 13.0 0.092 0.191 -0.360
C9 207.8 70.9 173.7 -2.515 1.408 0.529
O10 110.3 -29.4 171.7 -1.977 -0.542 -0.823
C11 -22.0 3.8 137.0 1.283 0.197 1.246
C12 -65.6 135.0 121.2 -1.131 1.062 -0.461
C13 -202.7 157.1 92.4 1.327 -5.119 0.169
C14 -290.5 46.0 78.9 1.222 4.405 0.602
C15 -241.7 -78.5 104.0 -3.649 -3.332 -1.363
C16 -112.7 -103.4 130.7 4.798 0.323 0.783
H17 215.7 -204.5 -179.9 -0.024 0.562 0.343
H18 103.8 -110.7 -75.2 0.076 0.193 -0.601
H19 171.3 157.2 233.1 0.649 -0.518 -0.247
H20 291.4 24.9 219.6 1.462 -0.388 0.512
H21 1.1 222.7 127.0 -0.652 -1.182 -0.034
H22 -237.6 252.3 74.8 -1.020 3.147 -0.418
H23 -393.5 64.9 55.5 -0.345 -0.218 -0.140
H24 -309.3 -164.6 91.0 0.501 0.753 0.420
H25 -70.9 -202.1 147.8 -0.480 0.069 -0.073

FC(F)(F)c1ccc(-c2cc(CCl)n[nH]2)cc1

Energy above the relaxed shape: 425 zJ

atom x y z Fx Fy Fz
F1 -448.0 212.1 -142.9 -2.689 -0.841 -6.569
C2 -395.0 209.6 -28.8 -3.225 4.783 3.210
F3 -489.1 163.5 54.3 0.430 -0.974 1.260
F4 -385.0 343.6 2.4 1.061 -0.641 1.017
C5 -271.0 142.6 -28.8 7.940 -3.312 1.448
C6 -212.6 90.0 -147.9 2.360 -1.080 4.010
C7 -85.7 23.2 -140.0 -0.469 -0.263 -0.682
C8 -13.7 8.4 -15.6 -2.264 1.957 -0.753
C9 116.5 -56.7 -4.8 -6.852 6.921 -13.641
C10 170.9 -130.2 80.1 3.260 -6.391 13.864
C11 296.6 -167.6 37.8 0.878 2.684 -8.841
C12 404.8 -247.2 90.0 1.505 -0.170 1.784
Cl13 465.0 -163.2 246.2 0.166 -0.627 -1.373
N14 311.5 -115.4 -94.9 -0.036 -2.395 3.255
N15 192.9 -57.3 -124.8 2.281 -7.969 14.463
C16 -66.8 68.7 100.9 -6.709 0.996 -9.219
C17 -194.7 133.0 92.3 0.167 -0.704 1.172
H18 -267.0 88.8 -238.1 -0.610 0.265 -1.463
H19 -48.9 -23.6 -237.6 -0.592 1.041 2.697
H20 131.9 -148.9 185.8 0.797 0.298 -2.860
H21 485.7 -260.0 14.9 -0.764 0.460 1.323
H22 372.1 -342.0 130.7 0.011 -0.313 -0.348
H23 187.6 -3.9 -196.4 -0.822 7.035 -9.071
H24 -17.7 50.7 183.3 3.490 -0.499 7.197
H25 -239.9 168.4 188.7 0.687 -0.266 -1.880

NCOC(F)(F)F

Energy above the relaxed shape: 99 zJ

atom x y z Fx Fy Fz
N1 10.3 -110.8 -160.6 3.564 -0.358 -0.100
C2 21.9 -78.3 -25.9 2.940 4.756 -4.479
O3 -23.4 69.2 -15.4 0.887 -2.989 -0.107
C4 -20.9 107.7 106.7 0.726 4.869 4.817
F5 -61.3 242.1 107.1 1.506 -3.512 0.660
F6 -100.1 43.3 196.4 0.329 0.341 -1.687
F7 106.6 98.9 170.8 -2.973 0.677 -2.298
H8 -81.9 -101.5 -190.6 -2.434 0.134 -1.087
H9 73.4 -56.6 -220.6 -0.822 -0.679 0.764
H10 -41.5 -130.6 30.2 -4.104 -3.255 3.673
H11 122.5 -81.2 12.6 0.381 0.016 -0.153